Geometry and vibrations, calculated (gas phase, Å, at the energy minimum):

O=C(Nc1cnsc1S)[C@@H]1C[C@@H]2CSCC[C@H]2CO1, C12H16N2O2S3

35
C12H16N2O2S3
H 1.6810 2.1573 -0.1781
H 4.4694 -0.5986 -1.0771
H -4.8980 0.3523 -0.9479
H 2.0426 -0.8537 -0.3167
N -2.5920 -0.6770 0.4454
H 2.3545 0.3517 -2.5382
H 3.8547 -0.4845 1.3314
H -0.6528 1.7369 0.8273
C -4.2611 -2.3965 0.8151
C 3.5545 0.3187 0.6519
C 2.4128 1.2923 -1.9844
C -0.6750 0.7924 0.2685
O -0.1497 -0.2466 1.0749
C -3.8725 -1.1884 0.2755
H 0.0163 0.0340 -1.6091
H 5.5347 0.5038 -0.2076
C 1.2014 -0.0007 1.4371
N -6.0732 -1.2928 -0.4571
O -2.7936 1.2910 -0.6971
S -5.8851 -2.6879 0.3804
H 3.6364 1.2603 1.2007
C 2.1079 0.0996 0.2226
C 1.5920 1.2005 -0.7064
H -0.3071 1.7696 -1.5985
S -3.2577 -3.5145 1.7170
H 1.2583 0.9280 2.0202
C 0.1200 0.9503 -1.0203
S 4.1445 1.6985 -1.6759
C -4.9519 -0.5962 -0.4412
H -1.9338 -1.2322 0.9741
H 1.4955 -0.8287 2.0798
H -3.5768 -3.0741 2.9422
C -2.1335 0.5047 -0.0450
H 2.0302 2.0827 -2.6302
C 4.5075 0.3477 -0.5333

Frequencies (harmonic, cm-1): 15, 27, 50, 67, 87, 114, 131, 169, 179, 185, 197, 220, 238, 286, 295, 312, 334, 337, 343, 396, 439, 466, 493, 500, 518, 532, 556, 631, 664, 676, 691, 713, 737, 777, 782, 806, 828, 841, 893, 917, 918, 941, 948, 952, 996, 1016, 1048, 1073, 1074, 1085, 1094, 1096, 1113, 1140, 1159, 1171, 1201, 1223, 1242, 1249, 1261, 1269, 1294, 1299, 1314, 1324, 1347, 1360, 1368, 1380, 1390, 1392, 1408, 1419, 1430, 1467, 1475, 1484, 1487, 1506, 1514, 1617, 1754, 2674, 2982, 2994, 2996, 3008, 3018, 3028, 3034, 3038, 3068, 3097, 3104, 3104, 3109, 3256, 3562
Zero-point energy: 7.489 eV
Entropy at 298.15 K (vibrations below 60 cm^-1 counted as 60): 574.1 J/(mol K)
Rotational constants (GHz): 0.764, 0.110, 0.100

O=C(Nc1cnsc1S)[C@@H]1C[C@H]2CSCC[C@@H]2CO1, C12H16N2O2S3

35
C12H16N2O2S3
N -0.9478 0.0361 -2.2422
N -4.4616 0.4828 -3.1147
H 0.1436 1.2435 -0.1366
H 0.1933 -2.5261 2.8850
H 2.4867 0.0124 1.3574
H -0.6624 2.1501 -5.0887
H 1.7766 2.2304 2.1981
O -1.6205 -1.7677 -1.0175
S -1.0140 2.7261 -3.9304
O 1.4663 -0.0077 -1.1349
C 1.4371 0.8201 3.7768
H 1.8337 1.7603 -0.2518
H -0.4765 -0.6652 1.4026
C -2.1722 0.4710 -2.7332
C 1.1543 1.3490 2.3790
C -3.4457 -0.1378 -2.5440
C -0.7444 -1.0195 -1.4046
C 1.1861 0.9036 -0.0736
C 0.5799 -0.9526 1.4565
C 1.4311 0.3073 1.3001
C 0.8158 -1.6357 2.7951
H -3.6122 -1.0399 -1.9801
H 2.4852 0.5284 3.8706
C -2.2938 1.6079 -3.5045
S 0.3914 -0.5894 4.2032
H 1.1465 -1.8587 -1.8250
H 1.9280 -2.2449 0.3902
C 0.8936 -1.9034 0.3062
H 1.8603 -1.9478 2.8795
H -0.1366 0.5974 -2.4628
C 0.7332 -1.2203 -1.0412
H 0.2407 -2.7747 0.3358
S -3.9392 1.8198 -3.9028
H 0.1101 1.6668 2.3213
H 1.2332 1.5785 4.5311

Frequencies (harmonic, cm-1): 17, 26, 51, 71, 87, 105, 152, 168, 186, 188, 209, 240, 267, 283, 306, 316, 328, 340, 349, 404, 456, 476, 486, 505, 516, 531, 557, 623, 665, 687, 697, 710, 740, 778, 783, 806, 823, 856, 882, 916, 918, 927, 944, 949, 983, 999, 1025, 1051, 1073, 1081, 1088, 1092, 1126, 1143, 1154, 1174, 1210, 1216, 1231, 1246, 1252, 1281, 1299, 1312, 1320, 1333, 1336, 1359, 1370, 1379, 1388, 1395, 1412, 1423, 1429, 1466, 1474, 1479, 1485, 1503, 1509, 1612, 1754, 2673, 2982, 2997, 3015, 3018, 3028, 3038, 3044, 3060, 3068, 3097, 3102, 3108, 3111, 3256, 3555
Zero-point energy: 7.497 eV
Entropy at 298.15 K (vibrations below 60 cm^-1 counted as 60): 569.5 J/(mol K)
Rotational constants (GHz): 0.569, 0.134, 0.129

O=C(Nc1cnsn1)[C@@H]1CC[C@@H]2CCN[C@@H]2N1, C10H15N5OS

32
C10H15N5OS
H -1.2660 0.2359 -1.9143
H -2.0860 0.9745 1.7395
C 1.8004 -0.3976 1.0976
H 0.1795 -2.1794 1.8004
C -2.8403 1.5598 -1.2751
N -0.2159 0.9747 0.7391
H -3.9255 1.4971 -1.1470
S 4.8381 -0.0980 -2.6230
H -1.6257 -2.4431 0.1113
C -1.6801 0.9376 0.7207
C 3.2570 -0.1539 -0.8549
N -2.1774 2.0600 -0.0580
H 0.5204 0.2646 2.6258
N 2.0834 0.0628 -0.1539
H 0.0802 1.9037 1.0100
H -3.0970 -0.6218 0.3574
H -2.6365 2.2153 -2.1199
C 4.4172 -0.8545 -0.4031
N 5.3758 -0.8911 -1.3092
H -2.7871 2.6483 0.4870
H -2.8772 -0.4741 -2.0762
H 1.3435 0.5954 -0.5949
H -0.3585 -1.4596 -0.5922
C -2.1119 -0.3339 -0.0212
H -1.2277 -1.2749 2.3253
C -1.1212 -1.4808 0.1894
H 4.5322 -1.3151 0.5623
O 2.5638 -1.0571 1.7773
C 0.3947 -0.0507 1.5853
N 3.3600 0.3204 -2.0822
C -2.2542 0.1678 -1.4566
C -0.4581 -1.3322 1.5536

Frequencies (harmonic, cm-1): 27, 34, 51, 79, 89, 132, 171, 204, 241, 287, 319, 331, 357, 374, 391, 466, 528, 546, 558, 576, 614, 640, 698, 704, 734, 754, 785, 805, 812, 844, 850, 869, 894, 905, 907, 932, 939, 962, 977, 1015, 1033, 1048, 1069, 1099, 1103, 1148, 1150, 1158, 1184, 1203, 1214, 1226, 1236, 1258, 1306, 1311, 1326, 1341, 1346, 1350, 1354, 1376, 1379, 1390, 1411, 1431, 1449, 1473, 1490, 1492, 1504, 1510, 1535, 1586, 1755, 2972, 3009, 3018, 3031, 3041, 3052, 3056, 3090, 3096, 3110, 3118, 3269, 3522, 3530, 3586
Zero-point energy: 7.200 eV
Entropy at 298.15 K (vibrations below 60 cm^-1 counted as 60): 508.0 J/(mol K)
Rotational constants (GHz): 0.827, 0.226, 0.197

O=C(Nc1cnsn1)[C@@H]1CC[C@@H]2CCN[C@H]2N1, C10H15N5OS

32
C10H15N5OS
C 1.9086 -2.6740 -1.4829
H 1.8341 -2.2334 1.6380
N 0.6214 0.1091 0.5615
H 2.0848 -0.5441 -1.5063
H -1.3609 0.7192 -2.1331
C 1.2917 -1.2886 -1.3755
C -2.9474 3.5639 1.8333
C 2.7077 -2.7721 -0.1724
N -1.2790 1.7166 1.4482
O -1.4765 2.8452 -0.5294
H -2.9639 3.9959 0.8482
H -0.4826 -1.8054 -2.4935
C -0.0325 0.9322 -0.4715
H 1.5158 0.5161 0.8112
S -3.3927 3.1393 4.1351
C 0.9119 -1.2460 0.0927
H -0.7769 0.9413 1.8631
H 2.6985 -3.7834 0.2336
N -2.3075 2.1042 3.4998
H 3.7483 -2.4890 -0.3313
H 0.4162 -0.4584 -3.1668
H 1.1148 -3.4238 -1.5059
N -3.6881 4.0421 2.8150
H -1.5681 -0.4974 -0.8877
N 2.0728 -1.8047 0.7567
C 0.0886 -0.9125 -2.2318
H 0.0099 -1.8550 0.2435
C -0.8209 0.0601 -1.4569
H 2.5319 -2.8149 -2.3638
H 0.6904 1.5249 -1.0410
C -2.1535 2.4460 2.2343
C -0.9968 1.9465 0.1358

Frequencies (harmonic, cm-1): 33, 34, 53, 78, 88, 128, 176, 188, 195, 210, 315, 332, 341, 362, 382, 461, 513, 529, 550, 578, 628, 638, 697, 705, 732, 749, 782, 806, 813, 839, 860, 865, 888, 906, 910, 914, 945, 967, 993, 1016, 1035, 1057, 1089, 1122, 1134, 1146, 1167, 1181, 1199, 1211, 1221, 1230, 1248, 1272, 1295, 1303, 1331, 1343, 1349, 1350, 1364, 1374, 1383, 1394, 1413, 1430, 1451, 1467, 1493, 1495, 1502, 1510, 1536, 1588, 1754, 2958, 3012, 3019, 3040, 3043, 3045, 3049, 3084, 3090, 3114, 3121, 3268, 3504, 3522, 3570
Zero-point energy: 7.196 eV
Entropy at 298.15 K (vibrations below 60 cm^-1 counted as 60): 514.1 J/(mol K)
Rotational constants (GHz): 1.146, 0.179, 0.160

O=C(Nc1cnsn1)[C@@H]1CC[C@H]2CCN[C@@H]2N1, C10H15N5OS

32
C10H15N5OS
H -1.4105 -1.1806 2.2761
H 2.7946 -1.7653 0.4273
C 0.9684 -0.9545 0.8948
C -1.9061 1.8544 -4.2601
H -2.5152 0.6444 0.9921
C 1.3238 -1.1679 3.1984
C -0.9561 -0.1849 2.2742
H -1.3110 -1.0341 -0.3288
H 3.0526 -2.3793 2.6102
C -1.3811 0.7190 -1.4761
C -0.8896 -0.0248 -0.2415
C 0.5525 -0.3118 2.2074
H 0.9897 0.6943 2.2056
H 0.4602 -1.9288 0.8073
H 0.8150 -2.1243 3.3355
H 0.3023 0.0666 -2.3980
N 0.1237 0.8821 -4.7600
O -2.4306 1.3311 -1.4965
N -1.8291 2.1914 -5.5336
N 0.5702 -0.1916 -0.2770
C 2.6710 -1.3673 2.4713
N -0.5496 0.5884 -2.5522
H 1.4446 -0.7078 4.1769
C -0.7767 1.0985 -3.8201
H -2.7461 2.1360 -3.6502
H 1.0196 0.7188 -0.2041
H 3.4232 -0.6749 2.8485
H -1.0726 1.6324 1.1097
N 2.4017 -1.0696 1.0433
S -0.4335 1.5937 -6.1148
H -1.2761 0.3162 3.1883
C -1.4293 0.6005 1.0458

Frequencies (harmonic, cm-1): 35, 41, 66, 74, 91, 118, 184, 200, 236, 238, 313, 340, 356, 360, 411, 456, 461, 529, 544, 596, 619, 637, 679, 702, 721, 738, 796, 814, 830, 832, 860, 872, 890, 906, 908, 940, 943, 975, 999, 1011, 1038, 1054, 1109, 1117, 1138, 1153, 1163, 1175, 1192, 1210, 1220, 1230, 1244, 1262, 1300, 1304, 1313, 1328, 1344, 1349, 1358, 1383, 1391, 1405, 1419, 1432, 1436, 1477, 1490, 1495, 1500, 1505, 1537, 1588, 1758, 2929, 3000, 3003, 3022, 3036, 3041, 3048, 3080, 3083, 3114, 3115, 3272, 3456, 3556, 3568
Zero-point energy: 7.195 eV
Entropy at 298.15 K (vibrations below 60 cm^-1 counted as 60): 510.9 J/(mol K)
Rotational constants (GHz): 1.172, 0.175, 0.154

O=C(Nc1cnsn1)[C@@H]1CC[C@H]2CCN[C@H]2N1, C10H15N5OS

32
C10H15N5OS
C 2.1692 -0.3788 0.5113
N 0.9134 -2.2068 1.3956
C 3.1482 -1.2196 1.3400
H 1.4659 -2.0854 -0.5900
N -0.1445 -0.8331 -0.3398
C -3.9831 1.9651 -2.2330
S -3.9292 1.6052 -4.5880
H -4.2813 2.2917 -1.2527
H 3.9636 -1.5949 0.7235
C -2.8244 1.1852 -2.5314
C -1.8940 0.8900 -0.2832
H 2.2952 -2.4669 2.9661
H 2.6259 0.0089 -0.4005
N -2.6745 0.9132 -3.8137
C 1.5823 0.7794 1.3127
H -0.8272 -1.5792 -0.4113
C 0.3605 1.3579 0.6175
H -1.0789 -0.0197 1.4189
C -0.7006 0.2743 0.4323
C 1.0815 -1.4056 0.1749
N -4.6866 2.2636 -3.3090
H 3.5902 -0.6311 2.1432
H -1.1213 0.1511 -2.0030
N -1.8851 0.7010 -1.6351
H -0.0750 2.1770 1.1885
H 1.2990 0.4322 2.3117
O -2.7383 1.5269 0.3152
H 2.6657 -3.3452 1.4923
H 0.6407 1.7434 -0.3666
H 2.3439 1.5461 1.4593
H 0.4093 -1.6463 2.0734
C 2.2895 -2.3997 1.8810

Frequencies (harmonic, cm-1): 33, 43, 54, 68, 81, 121, 182, 186, 200, 267, 312, 332, 341, 358, 393, 481, 510, 529, 581, 647, 680, 698, 701, 719, 724, 744, 785, 803, 813, 821, 843, 853, 861, 896, 906, 919, 961, 969, 979, 1008, 1030, 1052, 1062, 1086, 1094, 1111, 1154, 1178, 1211, 1221, 1230, 1245, 1250, 1276, 1281, 1310, 1318, 1343, 1348, 1354, 1363, 1368, 1379, 1397, 1414, 1432, 1467, 1488, 1496, 1498, 1501, 1507, 1522, 1589, 1761, 2995, 3016, 3033, 3035, 3056, 3062, 3068, 3083, 3102, 3105, 3123, 3272, 3502, 3504, 3561
Zero-point energy: 7.207 eV
Entropy at 298.15 K (vibrations below 60 cm^-1 counted as 60): 512.6 J/(mol K)
Rotational constants (GHz): 1.311, 0.172, 0.164